## Computed enthalpies of isomers (isolated molecules, 298.15 K)

### C8H17N3O2 (±0.01 eV)

| isomer | ΔH relative to the lowest isomer listed (eV) |
| --- | --- |
| CN(C)[C@@H]1C[C@H](N)CN[C@@H]1C(=O)O | 0.243 |
| CN(C)[C@@H]1C[C@H](N)CN[C@H]1C(=O)O | 0.146 |
| CN(C)[C@@H]1C[C@@H](N)CN[C@H]1C(=O)O | 0.131 |
| CN(C)[C@@H]1C[C@@H](N)CN[C@@H]1C(=O)O | 0.000 |

### C13H12N2O2 (±0.03 eV)

| isomer | ΔH relative to the lowest isomer listed (eV) |
| --- | --- |
| CC(=O)[C@@H]1COCc2c1ccc1cnncc21 | 1.112 |
| COC(=O)c1cnc(Cc2ccccc2)cn1 | 0.078 |
| COC(=O)c1nccc(Cc2ccccc2)n1 | 0.000 |

### C11H10F4 (±0.011 eV)

| isomer | ΔH relative to the lowest isomer listed (eV) |
| --- | --- |
| FC[C@@H]1C[C@@H]1c1ccc(C(F)(F)F)cc1 | 0.027 |
| FC[C@@H]1C[C@H]1c1ccc(C(F)(F)F)cc1 | 0.000 |

### C11H14N4O5S4 (±0.015 eV)

| isomer | ΔH relative to the lowest isomer listed (eV) |
| --- | --- |
| CS(=O)(=O)[C@@H]1CCC[C@]1(S)NS(=O)(=O)c1nc(O)c2ncsc2n1 | 0.007 |
| CS(=O)(=O)[C@@H]1CCC[C@@]1(S)NS(=O)(=O)c1nc(O)c2ncsc2n1 | 0.000 |